## Conformers, computed (isolated molecules, atoms numbered as in the SMILES, hydrogens last, ±0.4 kJ/mol)

### COc1ccc2cccc(O)c2c1

conformer: shape | ΔE (kJ/mol)
1: C1-O2-C3-C4 180°; C9-C10-O11-H22 0° | 0.0
2: C1-O2-C3-C4 180°; C9-C10-O11-H22 179° | 7.6
3: C1-O2-C3-C4 0°; C9-C10-O11-H22 0° | 8.8
4: C1-O2-C3-C4 -1°; C9-C10-O11-H22 -179° | 12.8

### COc1ccc2cccc(OC)c2c1

1: C1-O2-C3-C4 179°; C9-C10-O11-C12 0° | 0.0
2: C1-O2-C3-C4 0°; C9-C10-O11-C12 0° | 8.3

### COc1ccc2cccc([N+](=O)[O-])c2c1

1: C1-O2-C3-C4 -180°; C9-C10-N11-O12 -33° | 0.0
2: C1-O2-C3-C4 -2°; C9-C10-N11-O12 -145° | 10.6

### COc1ccc2ccccc2c1

1: C1-O2-C3-C4 -180° | 0.0
2: C1-O2-C3-C4 0° | 7.3

### COc1cccc2ccc(C#N)cc12

1: C1-O2-C3-C4 0° | 0.0
2: C1-O2-C3-C4 -88° | 15.6

### COc1cccc2ccc(C(C)=O)cc12

1: C1-O2-C3-C4 0°; C9-C10-C11-C12 180° | 0.0
2: C1-O2-C3-C4 0°; C9-C10-C11-C12 0° | 4.5